Calculated positions (Å), displacements from the relaxed shape (Å), forces (kcal/mol/Å, ±0.2) and work on the way back, half of force times distance (kcal/mol), a distorted molecule. Atoms in the order of the SMILES, hydrogens last

# CC(=O)C[C@H]1CC[C@H](Br)C1=O

C1: at (-3.079, 0.034, -1.227); moved by (-0.083, 0.163, -0.044); force (32.0, -230.4, 134.0); work (23.1)
C2: at (-1.466, -0.189, -0.717); moved by (0.113, 0.022, -0.032); force (-200.4, 83.2, -36.0); work (9.8)
O3: at (-0.898, -1.159, -0.735); moved by (0.046, 0.085, -0.015); force (91.0, -176.7, -13.2); work (5.3)
C4: at (-1.006, 0.996, -0.230); moved by (-0.035, -0.074, -0.070); force (62.1, 109.0, 89.5); work (8.3)
C5: at (0.458, 0.891, 0.288); moved by (0.006, -0.010, -0.058); force (47.9, 41.2, 74.1); work (2.2)
C6: at (0.782, -0.014, 1.514); moved by (0.120, 0.043, -0.021); force (-124.0, -17.6, 8.3); work (7.9)
C7: at (1.497, -1.211, 1.037); moved by (-0.066, -0.006, 0.007); force (121.3, 12.6, -16.8); work (4.1)
C8: at (2.420, -0.698, -0.162); moved by (0.092, -0.076, -0.022); force (-181.7, 326.0, 387.9); work (25.0)
Br9: at (3.842, 0.525, 0.482); moved by (0.004, 0.064, -0.009); force (3.5, -15.0, -0.2); work (0.5)
C10: at (1.492, 0.368, -0.715); moved by (0.129, -0.008, 0.044); force (-37.5, -37.8, 167.9); work (-1.4)
O11: at (1.304, 0.700, -1.766); moved by (-0.012, 0.012, 0.154); force (2.9, 51.4, -235.6); work (17.9)
H12: at (-3.727, 0.210, -0.369); moved by (-0.080, -0.079, 0.046); force (1.9, 21.5, -15.9); work (1.3)
H13: at (-2.904, 0.497, -2.033); moved by (0.132, -0.046, 0.008); force (-1.6, 99.4, -136.8); work (2.9)
H14: at (-3.336, -1.226, -1.535); moved by (0.009, -0.112, -0.060); force (11.3, 87.9, 14.5); work (5.3)
H15: at (-0.972, 1.778, -0.949); moved by (0.019, -0.018, 0.027); force (-6.7, 11.8, -23.3); work (0.5)
H16: at (-1.756, 1.414, 0.554); moved by (-0.138, -0.057, -0.069); force (33.7, -18.2, -22.3); work (1.0)
H17: at (0.815, 1.964, 0.561); moved by (-0.016, 0.070, -0.036); force (-15.1, -36.7, -12.7); work (0.9)
H18: at (-0.343, -0.393, 1.811); moved by (-0.061, 0.055, -0.099); force (63.6, 17.9, 3.7); work (1.6)
H19: at (1.267, 0.403, 2.370); moved by (0.117, -0.066, 0.017); force (1.6, 16.8, 6.9); work (0.4)
H20: at (0.909, -1.859, 0.494); moved by (-0.037, 0.154, -0.148); force (-33.1, -45.9, -6.0); work (2.5)
H21: at (2.280, -1.611, 1.742); moved by (0.061, -0.013, -0.060); force (-36.0, -6.2, -7.2); work (0.8)
H22: at (2.666, -1.164, -0.786); moved by (-0.074, 0.157, 0.071); force (163.4, -294.0, -361.0); work (41.9)

Sum of the work: 161.9 kcal/mol. Energy above the relaxed shape: 153.7 kcal/mol